# Electron affinities of radicals (calculated, isolated molecules, 298.15 K, from a machine-learned potential, ±0.5 kcal/mol)

radical: anion | electron affinity (kcal/mol)
CCC1CC[N]C1: CCC1CC[N-]C1 | 14.4
CC(C)C1CC[C](C#N)C1: CC(C)C1CC[C-](C#N)C1 | 26.0
C=CO[C](C#N)C=CN(C)C: C=CO[C-](C#N)C=CN(C)C | 31.0
[CH2]C(=O)Nc1ccc2nc(C(C)C)[nH]c2c1: [CH2-]C(=O)Nc1ccc2nc(C(C)C)[nH]c2c1 | 46.1
COC(CO)C[CH]C(=O)O: COC(CO)C[CH-]C(=O)O | 49.9
[O]Cc1cc(CO)cc(Cl)n1: [O-]Cc1cc(CO)cc(Cl)n1 | 57.6
CC(=O)[N]c1ccc2nc(C(C)C)[nH]c2c1: CC(=O)[N-]c1ccc2nc(C(C)C)[nH]c2c1 | 59.3
Fc1ccc2cc([S])oc2c1: Fc1ccc2cc([S-])oc2c1 | 60.8
[O]Cc1cc(Cl)nc(CO)c1: [O-]Cc1cc(Cl)nc(CO)c1 | 63.9
CC(=O)Nc1ccc2c(c1)[N]C(C(C)C)=N2: CC(=O)Nc1ccc2nc(C(C)C)[n-]c2c1 | 73.8
[N-]=[N+]=Nc1ccc(C([O])=O)cc1: [N-]=[N+]=Nc1ccc(C(=O)[O-])cc1 | 87.3
COC(CO)CCC([O])=O: COC(CO)CCC(=O)[O-] | 89.4
C=CCCCCOP([O])(=O)O: C=CCCCCOP(=O)([O-])O | 100.6